**Enthalpies of isomers of C14H21FN2O3S, calculated (isolated molecules, 298.15 K, from a machine-learned potential, ±0.04 eV)**

isomer: relative enthalpy (eV)
COc1nccc(NS(=O)(=O)C2CCCCCCC2)c1F: 0.576
CN[C@@]1(F)[C@H](CNc2c(C(=O)O)csc2OC)CC[C@H]1C: 0.000